Heats of reaction (computed, isolated molecules, 298.15 K, from a machine-learned potential, ±0.6 kcal/mol):

reaction	ΔH (kcal/mol)	ΔG (kcal/mol)
CP(C)CC(F)C=O + ClCl = CP(C)CC(F)(Cl)C=O + Cl	-30.0	-28.9
CP(C)CC(F)C=O + O = CP(C)CC(F)C(O)O	-9.6	2.9
CP(C)CC(F)C=O + CO = COC(O)C(F)CP(C)C	-13.5	-0.1
CP(C)CC(F)C=O + C = CC=O + CP(C)CCF	3.2	1.0
CP(C)CC(F)C=O + C = C=O + CC(F)CP(C)C	6.3	5.6
CP(C)CC(F)C=O + NO = CP(C)CC(F)C=NO + O	-13.7	-11.6
CP(C)CC(F)C=O + C#N = CP(C)CC(F)C(O)C#N	-16.1	-3.9
CP(C)CC(F)C=O + OO = CP(C)CC(F)C(=O)O + O	-86.4	-84.5
O=[N+]([O-])c1nc(F)c[nH]1 + 3 [H][H] = Nc1nc(F)c[nH]1 + 2 O	-116.3	-113.4
O=[N+]([O-])c1nc(F)c[nH]1 + O[N+](=O)[O-] = O=[N+]([O-])c1nc(F)c([N+](=O)[O-])[nH]1 + O	-20.9	-19.7
O=[N+]([O-])c1nc(F)c[nH]1 + ClCl = O=[N+]([O-])c1nc(F)c(Cl)[nH]1 + Cl	-23.3	-22.9